# Bond dissociation enthalpy by substituent, calculated (isolated molecules, 298.15 K, ±0.4 kcal/mol)

substituent: molecule, product, bond dissociation enthalpy (kcal/mol)
methylthio: CSCCCCCO, [CH2]CSC + [CH2]CCO, 88.1
mercapto: OCCCCCS, [CH2]CCO + [CH2]CS, 88.1
tert-butyl: CC(C)(C)CCCCCO, [CH2]CC(C)(C)C + [CH2]CCO, 88.3
hydroxymethyl: OCCCCCCO, [CH2]CCO + [CH2]CCO, 88.8
methylsulfonyl: CS(=O)(=O)CCCCCO, [CH2]CS(C)(=O)=O + [CH2]CCO, 89.1
formyl: O=CCCCCCO, [CH2]CC=O + [CH2]CCO, 89.1
phenyl: OCCCCCc1ccccc1, [CH2]CCO + [CH2]Cc1ccccc1, 89.4
fluoro: OCCCCCF, [CH2]CCO + [CH2]CF, 89.9
methoxy: COCCCCCO, [CH2]COC + [CH2]CCO, 90.1
trifluoromethyl: OCCCCCC(F)(F)F, [CH2]CCO + [CH2]CC(F)(F)F, 90.3
acetyl: CC(=O)CCCCCO, [CH2]CC(C)=O + [CH2]CCO, 90.6
cyano: N#CCCCCCO, [CH2]CC#N + [CH2]CCO, 91.0